Bonds broken and formed (computed, gas phase, 298.15 K, bond dissociation enthalpies in kJ/mol, ±2 kJ/mol)

Nc1cccc(OCS)c1 + Cl -> Nc1ccc(Cl)c(OCS)c1 + [H][H]; broken C-H in Nc1cccc(OCS)c1 471.4, Cl-H in Cl 431.1; formed C-Cl in Nc1ccc(Cl)c(OCS)c1 390.6, H-H in [H][H] 435.4; ΔH 902.5 - 826.0 = 76.5 kJ/mol